Calculated conformers of COc1ccc2cc(N(C)C)cc(N(N)C=O)c2c1 (gas phase, atoms numbered as in the SMILES, hydrogens last, from a machine-learned potential, ±0.004 eV)

conformer,shape,ΔE (eV)
1,C1-O2-C3-C4 179°; C7-C8-N9-C10 -2°; C12-C13-N14-N15 -121°; C13-N14-N15-H33 -165°; C13-N14-C16-O17 -180°; hydrogen bond N15-H···O17 2.18 Å,0.000
2,C1-O2-C3-C4 -180°; C7-C8-N9-C10 15°; C12-C13-N14-N15 -39°; C13-N14-N15-H33 152°; C13-N14-C16-O17 -168°; hydrogen bond N15-H···O17 2.16 Å,0.013
3,C1-O2-C3-C4 -179°; C7-C8-N9-C10 -154°; C12-C13-N14-N15 -40°; C13-N14-N15-H33 151°; C13-N14-C16-O17 -168°; hydrogen bond N15-H···O17 2.17 Å,0.015
4,C1-O2-C3-C4 1°; C7-C8-N9-C10 -132°; C12-C13-N14-N15 -37°; C13-N14-N15-H33 -99°; C13-N14-C16-O17 -166°; hydrogen bond N15-H···O17 2.16 Å,0.088
5,C1-O2-C3-C4 0°; C7-C8-N9-C10 11°; C12-C13-N14-N15 -37°; C13-N14-N15-H33 150°; C13-N14-C16-O17 -167°; hydrogen bond N15-H···O17 2.15 Å,0.099